**Proton affinities, calculated (gas phase, 298.15 K, ±2 kJ/mol)**

CCNNc1cccc(C(F)(F)C(F)F)c1:

ion formed: atom, proton affinity (kJ/mol)
CC[NH2+]Nc1cccc(C(F)(F)C(F)F)c1: N, 905
CCN[NH2+]c1cccc(C(F)(F)C(F)F)c1: N, 890

CCNNc1ccsn1:

CCNNc1ccs[nH+]1: N, 947
CC[NH2+]Nc1ccsn1: N, 927
CCN[NH2+]c1ccsn1: N, 880